# Isomers (computed, gas phase, 298.15 K)

## C14H23NOS2 (±0.8 kcal/mol)

isomer,ΔH relative to the lowest isomer listed (kcal/mol)
C1CCN[C@@]23O[C@H](C[C@@H]4CCSC4)S[C@@H]2[C@@H]3CC1,55.8
O=C(N[C@@H]1CCC[C@@H]2CCS[C@H]21)[C@H]1CCCSC1,0.0
CC(C)(C)[C@@](C)(CNO)c1ccc(SCS)cc1,66.0

## C9H12O2 (±0.2 kcal/mol)

isomer,ΔH relative to the lowest isomer listed (kcal/mol)
C#CCCO/C=C/CC(C)=O,0.0
C#CCCO/C=C\CC(C)=O,0.6

## C5H5N3O3S (±0.5 kcal/mol)

isomer,ΔH relative to the lowest isomer listed (kcal/mol)
O=C(Nc1cccs1)N[N+](=O)[O-],15.4
CC(=O)Nc1nc([N+](=O)[O-])cs1,0.0
CC(=O)Nc1csc([N+](=O)[O-])n1,3.8